Distorted molecules, calculated forces (eV/Å, ±0.009) and positions (Å). Atoms in the order of the SMILES, hydrogens last

CC(=O)N[C@H]1C(=O)NC(=O)[C@H]1c1ccc(F)cc1:

Energy above the relaxed shape: 0.319 eV

29
forces, positions
C 1.566 0.350 -1.539 -0.466 2.548 -2.202
C 0.942 0.768 0.607 -0.341 1.048 -2.066
O -1.335 -0.877 -0.653 -1.179 0.267 -2.423
N -0.374 0.551 -0.094 0.774 0.594 -1.427
C 0.243 0.104 -0.182 0.959 -0.814 -1.284
C 1.950 1.280 -1.187 2.353 -1.080 -0.738
O -1.701 -0.952 0.497 3.373 -0.432 -0.989
N -0.933 -0.307 0.157 2.288 -2.197 0.029
C -0.714 -0.638 0.404 0.983 -2.613 0.290
O 0.438 0.544 -0.405 0.674 -3.594 0.927
C 0.945 1.160 1.110 0.038 -1.577 -0.306
C -0.007 -0.218 -0.866 -0.535 -0.679 0.797
C 1.100 -1.296 -0.907 -1.839 -0.174 0.627
C -1.737 1.610 1.528 -2.342 0.670 1.553
C 0.332 -0.078 -0.051 -1.602 1.054 2.673
F -0.014 -0.431 -0.761 -2.110 1.876 3.627
C -0.073 0.063 0.119 -0.312 0.598 2.831
C 1.192 -0.476 0.244 0.216 -0.272 1.884
H -1.152 -0.510 0.264 0.550 3.047 -2.215
H 0.129 -0.334 0.554 -0.941 2.805 -3.167
H -0.392 0.297 0.717 -1.067 2.940 -1.417
H 0.326 -0.187 0.159 1.531 1.234 -1.277
H 0.202 0.006 0.382 0.858 -1.284 -2.281
H 0.655 -0.194 0.231 3.068 -2.687 0.399
H -0.990 -0.840 -0.665 -0.767 -2.010 -0.816
H 0.179 0.222 0.366 -2.420 -0.487 -0.245
H 0.263 -0.095 -0.042 -3.360 1.053 1.471
H 0.144 0.064 0.236 0.262 0.909 3.682
H -1.185 0.415 -0.221 1.263 -0.650 2.041

Bond to hydrogen, length, relaxed length, force on H away from its neighbour:
C1–H19 1.132 1.089 -1.262
C1–H20 1.106 1.086 -0.616
C1–H21 1.064 1.089 0.860
N4–H22 1.003 1.006 0.151
C5–H23 1.107 1.095 -0.365
N8–H24 0.993 1.007 0.697
C11–H25 1.047 1.087 1.433
C13–H26 1.094 1.081 -0.450
C14–H27 1.091 1.078 -0.276
C17–H28 1.073 1.080 0.283
C18–H29 1.124 1.082 -1.274

CC#C[C@H]1CC[C@H](NC(C)=O)C1=O:

Energy above the relaxed shape: 2.213 eV

26
forces, positions
C -0.004 -0.011 0.009 -4.245 0.282 -2.866
C -0.030 0.004 -0.032 -2.855 0.164 -2.438
C 0.015 -0.005 0.041 -1.707 0.055 -2.087
C -1.396 -1.865 1.279 -0.330 -0.057 -1.631
C 3.831 4.642 -9.427 0.281 1.156 -1.124
C 0.427 -0.919 2.675 1.445 0.936 -0.316
C 0.701 -0.766 1.325 0.625 0.081 0.647
N -0.153 -0.262 0.137 1.326 -0.737 1.593
C -0.018 -0.020 -0.027 1.889 -0.182 2.701
C 0.019 0.015 0.015 2.431 -1.152 3.719
O 0.002 0.039 0.010 1.957 1.026 2.847
C -0.398 -1.482 0.133 -0.196 -0.788 -0.289
O 0.015 -0.128 0.243 -0.578 -1.901 -0.038
H 0.007 -0.002 -0.001 -4.352 0.000 -3.912
H 0.006 0.006 0.003 -4.600 1.304 -2.750
H -0.001 0.002 -0.005 -4.883 -0.369 -2.271
H 0.270 0.454 0.028 0.238 -0.669 -2.339
H -1.460 1.085 1.156 -0.290 2.016 -1.026
H -1.506 -0.897 2.783 0.856 1.658 -2.313
H -0.278 0.061 -0.348 2.259 0.336 -0.728
H -0.125 0.034 -0.060 1.867 1.808 0.173
H 0.057 0.024 0.024 -0.072 0.749 1.169
H 0.016 0.005 0.046 1.089 -1.717 1.592
H 0.006 -0.003 -0.008 1.884 -1.016 4.649
H 0.002 0.005 0.003 3.474 -0.911 3.908
H -0.005 -0.014 -0.003 2.353 -2.189 3.401

Bond to hydrogen, length, relaxed length, force on H away from its neighbour:
C1–H14 1.089 1.089 0.001
C1–H15 1.088 1.088 0.004
C1–H16 1.089 1.089 -0.003
C4–H17 1.095 1.095 -0.132
C5–H18 1.037 1.090 1.813
C5–H19 1.413 1.088 -3.274
C6–H20 1.092 1.092 -0.109
C6–H21 1.085 1.085 -0.048
C7–H22 1.098 1.098 -0.010
N8–H23 1.008 1.008 -0.009
C10–H24 1.087 1.087 -0.010
C10–H25 1.087 1.087 0.004
C10–H26 1.087 1.087 0.015

CSC[C@H](Br)c1ccc(N)cc1:

Energy above the relaxed shape: 6.986 eV

24
forces, positions
C -5.323 -4.234 0.883 -0.949 -0.278 2.317
S -3.723 1.224 1.494 -0.926 -2.195 1.871
C -0.657 -2.997 4.251 0.615 -2.514 1.145
C -0.596 -4.561 -9.391 0.469 -2.016 -0.130
Br 0.686 -0.181 -0.151 2.231 -2.617 -1.088
C 3.314 9.439 3.508 0.231 -0.785 -0.702
C -2.357 -2.456 -0.501 -0.777 -0.119 -1.304
C -3.509 -4.211 -2.096 -1.062 1.254 -1.508
C 4.531 5.945 2.664 -0.141 2.044 -1.034
N -4.261 -1.724 -2.528 -0.331 3.435 -1.158
C -6.011 -6.274 -2.721 1.091 1.699 -0.277
C 5.921 1.165 -0.547 1.105 0.266 -0.116
H 2.381 1.277 1.975 -0.113 -0.409 2.873
H 0.297 1.326 -1.436 -1.020 0.271 1.447
H 3.199 0.458 -1.265 -2.033 -0.310 2.914
H 1.420 3.818 -0.456 0.506 -3.796 1.247
H 0.809 -1.218 -0.845 1.254 -1.909 1.825
H 0.663 -0.332 3.364 -0.146 -2.574 -1.054
H -1.978 -0.187 -1.217 -1.472 -0.893 -1.473
H 2.850 -0.031 1.504 -2.098 1.480 -2.073
H 2.410 1.118 0.463 0.279 4.173 -1.127
H 0.736 0.307 1.392 -0.955 3.568 -1.991
H 2.165 1.708 1.151 1.630 2.474 0.080
H -2.968 0.619 0.505 2.258 -0.112 0.078

Bond to hydrogen, length, relaxed length, force on H away from its neighbour:
C1–H13 1.013 1.088 2.885
C1–H14 1.031 1.087 1.897
C1–H15 1.238 1.087 -3.423
C3–H16 1.291 1.089 -3.948
C3–H17 1.112 1.091 -0.714
C4–H18 1.242 1.087 -2.681
C7–H19 1.054 1.082 1.637
C8–H20 1.201 1.081 -3.171
N10–H21 0.958 1.006 2.411
N10–H22 1.049 1.005 -1.504
C11–H23 1.009 1.082 2.875
C12–H24 1.229 1.083 -2.896

CC(=O)OCOC(=S)Cc1ccccc1:

Energy above the relaxed shape: 0.627 eV

27
forces, positions
C 3.013 -1.661 -0.217 2.581 0.298 -1.166
C -0.008 3.832 -0.335 2.367 -0.418 0.131
O -0.020 -2.075 0.571 2.361 -1.562 0.359
O -0.237 -1.960 0.434 2.110 0.607 1.080
C 0.401 1.269 1.367 1.682 0.054 2.309
O 2.209 -2.369 -0.420 0.313 -0.330 2.247
C -2.264 2.156 0.118 -0.603 0.556 2.179
S -0.019 -0.118 -0.114 -0.483 2.134 2.601
C 0.970 -0.771 1.373 -1.874 -0.054 1.597
C 0.006 0.201 -3.833 -1.667 -0.169 0.159
C -1.249 2.043 0.813 -0.968 -1.240 -0.468
C 0.407 -0.647 -1.286 -0.792 -1.253 -1.835
C -0.363 0.154 2.381 -1.273 -0.246 -2.686
C 0.064 0.075 -1.724 -1.964 0.825 -2.083
C 0.171 -0.458 2.409 -2.157 0.853 -0.731
H -0.229 -0.217 0.303 3.246 1.162 -1.076
H -2.021 0.608 -0.935 1.663 0.626 -1.499
H -0.736 0.711 0.432 3.069 -0.426 -1.870
H -0.394 0.189 -0.528 2.255 -0.825 2.631
H 0.088 -0.388 -0.653 1.760 0.852 3.075
H -0.577 0.369 0.169 -2.706 0.564 1.841
H -0.108 0.395 -0.039 -1.981 -1.061 2.036
H 0.543 -1.053 0.491 -0.598 -1.998 0.157
H -0.208 0.495 0.148 -0.274 -2.120 -2.269
H 0.179 -0.059 -1.152 -1.141 -0.300 -3.725
H 0.318 -0.587 0.584 -2.371 1.632 -2.726
H 0.067 -0.137 -0.356 -2.676 1.682 -0.244

Bond to hydrogen, length, relaxed length, force on H away from its neighbour:
C1–H16 1.094 1.087 -0.286
C1–H17 1.030 1.090 2.297
C1–H18 1.122 1.084 -1.050
C5–H19 1.098 1.084 -0.512
C5–H20 1.109 1.084 -0.724
C9–H21 1.065 1.086 0.704
C9–H22 1.104 1.091 -0.365
C11–H23 1.050 1.082 1.244
C12–H24 1.099 1.082 -0.547
C13–H25 1.049 1.081 1.167
C14–H26 1.109 1.080 -0.882
C15–H27 1.093 1.083 -0.294

CC(=O)Cc1ccc([SiH3])[nH]1:

Energy above the relaxed shape: 0.939 eV

21
forces, positions
C 0.002 -0.016 0.018 1.236 -1.055 3.319
C 0.056 0.125 0.013 0.894 -0.995 1.857
O -0.049 -0.054 -0.061 0.422 -1.946 1.271
C 0.022 -0.024 -0.017 1.222 0.304 1.145
C 0.780 0.406 1.211 0.330 0.662 0.005
C -0.092 0.096 -0.115 -0.078 1.905 -0.429
C 0.783 -1.720 0.863 -0.877 1.702 -1.581
C -7.264 5.063 -9.556 -0.854 0.269 -1.711
Si 0.828 0.127 1.179 -1.852 -0.539 -3.169
N 4.764 -3.651 6.337 -0.186 -0.266 -0.850
H -0.007 -0.002 -0.006 2.255 -0.703 3.483
H 0.004 -0.003 0.009 1.121 -2.068 3.690
H 0.002 -0.002 -0.005 0.573 -0.383 3.866
H 0.034 -0.020 0.048 2.259 0.182 0.804
H -0.002 -0.017 -0.006 1.239 1.124 1.862
H 0.036 -0.029 0.058 0.178 2.845 0.030
H -0.081 -0.322 -0.151 -1.358 2.462 -2.173
H 0.103 0.093 0.154 -2.513 0.485 -3.998
H -0.035 -0.001 -0.058 -0.936 -1.338 -4.010
H -0.036 0.005 -0.053 -2.868 -1.463 -2.624
H 0.152 -0.056 0.135 -0.111 -1.253 -0.669

Bond to hydrogen, length, relaxed length, force on H away from its neighbour:
C1–H11 1.090 1.090 -0.008
C1–H12 1.085 1.085 0.005
C1–H13 1.091 1.091 -0.005
C4–H14 1.098 1.098 0.019
C4–H15 1.089 1.089 -0.017
C6–H16 1.077 1.077 0.008
C7–H17 1.077 1.077 -0.108
Si9–H18 1.474 1.474 -0.068
Si9–H19 1.478 1.478 0.012
Si9–H20 1.478 1.478 0.002
N10–H21 1.006 1.006 0.091

C=CCC[C@H](O)[C@H](O)[S@@](C)=O:

Energy above the relaxed shape: 0.338 eV

25
forces, positions
C -1.784 1.259 -0.270 -2.891 3.143 0.974
C 0.503 -1.893 0.067 -2.663 1.859 0.917
C 0.027 0.430 -0.845 -1.293 1.250 1.069
C 0.114 0.999 1.609 -0.898 0.443 -0.202
C 0.438 -1.338 2.859 0.478 -0.146 -0.114
O -0.570 1.315 -1.711 1.518 0.810 0.061
C -0.521 -1.244 -0.605 0.774 -1.062 -1.244
O -0.041 1.366 0.677 -0.037 -2.231 -1.179
S -0.153 -0.415 -0.730 2.517 -1.634 -1.337
C -0.836 -0.207 -1.025 2.748 -2.131 0.372
O 0.280 0.615 0.577 2.313 -2.910 -2.133
H 0.758 0.457 0.164 -2.133 3.869 1.112
H 0.478 -0.219 0.072 -3.908 3.541 0.856
H 0.210 0.331 0.020 -3.483 1.147 0.767
H 0.039 -0.440 0.398 -1.285 0.598 1.925
H -0.043 -0.212 -0.116 -0.574 2.053 1.271
H -0.111 0.622 -0.913 -0.926 1.107 -1.034
H -0.334 -0.825 -0.281 -1.650 -0.298 -0.347
H -0.442 0.658 -1.362 0.573 -0.757 0.857
H 0.462 -0.867 1.145 1.374 1.489 -0.654
H 0.188 0.126 -0.305 0.595 -0.556 -2.191
H 0.502 -0.435 -0.468 0.440 -2.905 -1.666
H 0.100 0.961 0.624 2.875 -1.279 0.982
H -0.040 -0.295 0.225 1.882 -2.715 0.645
H 0.779 -0.743 0.193 3.641 -2.696 0.324

Bond to hydrogen, length, relaxed length, force on H away from its neighbour:
C1–H12 1.059 1.083 0.878
C1–H13 1.098 1.080 -0.530
C2–H14 1.096 1.085 -0.375
C3–H15 1.076 1.094 0.583
C3–H16 1.097 1.090 -0.205
C4–H17 1.065 1.096 1.104
C4–H18 1.066 1.091 0.848
C5–H19 1.151 1.091 -1.535
O6–H20 0.996 0.961 -1.479
C7–H21 1.089 1.100 0.293
O8–H22 0.959 0.977 0.793
C10–H23 1.056 1.087 1.148
C10–H24 1.080 1.089 0.249
C10–H25 1.058 1.087 1.046